Relaxed molecules: calculated positions (Å); atoms in no particular order

Positions:
H1 -1.903 -2.112 2.594
C2 0.542 -0.033 -1.646
H3 1.443 -0.572 0.198
H4 -0.950 0.776 0.954
C5 0.693 0.142 -0.152
N6 -1.863 -1.304 2.000
H7 1.450 0.098 -2.220
H8 -0.654 -0.464 -3.312
O9 0.605 2.373 0.768
O10 2.414 1.746 -0.397
H11 -2.202 -0.449 2.402
C12 1.205 1.538 0.143
C13 -0.745 -1.268 1.195
C14 -0.606 -0.340 -2.241
H15 -1.511 -0.485 -1.669
N16 -0.517 -0.058 0.593
O17 -0.054 -2.246 0.987
H18 2.656 2.659 -0.194

Bonds of each atom but hydrogen, with their lengths:
C2: C5 1.512, H7 1.082, C14 1.329
C5: C2 1.512, H3 1.093, C12 1.516, N16 1.435
N6: H1 1.004, H11 1.004, C13 1.378
O9: C12 1.203
O10: C12 1.340, H18 0.966
C12: C5 1.516, O9 1.203, O10 1.340
C13: N6 1.378, N16 1.371, O17 1.215
C14: C2 1.329, H8 1.079, H15 1.080
N16: H4 1.007, C5 1.435, C13 1.371
O17: C13 1.215

Double bonds: C2=C14, O9=C12, C13=O17

C5 [C@H]: H3, N16, C12 anticlockwise seen from C2

SMILES: C=C[C@H](NC(N)=O)C(=O)O

Atoms in the order of the SMILES: C14, C2, C5, N16, C13, N6, O17, C12, O9, O10


Positions:
H1 -1.246 0.957 -2.451
H2 0.568 1.722 -0.884
F3 2.460 -2.362 1.966
H4 1.987 -1.729 -0.348
F5 2.588 -0.225 1.863
H6 -0.441 2.974 -0.163
C7 -1.216 -0.397 -0.705
C8 0.122 -0.945 -1.032
C9 -0.161 1.922 -0.100
C10 1.746 -1.238 2.071
F11 1.279 -1.152 3.301
H12 -2.903 0.565 -1.802
C13 -1.367 1.037 -0.247
C14 1.018 -1.313 -0.124
H15 0.331 1.757 0.859
H16 0.409 -1.078 -2.066
H17 -2.142 1.192 0.491
O18 0.701 -1.213 1.226
C19 -1.843 0.628 -1.612
H20 -1.892 -1.101 -0.239

Bonds of each atom but hydrogen, with their lengths:
F3: C10 1.336
F5: C10 1.334
C7: C8 1.482, C13 1.513, C19 1.505, H20 1.082
C8: C7 1.482, C14 1.328, H16 1.081
C9: H2 1.089, H6 1.090, C13 1.503, H15 1.090
C10: F3 1.336, F5 1.334, F11 1.318, O18 1.344
F11: C10 1.318
C13: C7 1.513, C9 1.503, H17 1.081, C19 1.502
C14: H4 1.078, C8 1.328, O18 1.390
O18: C10 1.344, C14 1.390
C19: H1 1.081, C7 1.505, H12 1.079, C13 1.502

Double bond: C8=C14

C8=C14 Z: C7 and O18 on the same side

SMILES: C[C@H]1C[C@H]1/C=C\OC(F)(F)F

Atoms in the order of the SMILES: C9, C13, C19, C7, C8, C14, O18, C10, F11, F5, F3


Positions:
H1 0.738 -1.007 0.573
H2 -1.164 -3.590 -0.408
H3 0.507 -3.195 0.043
C4 -0.644 -1.586 -0.863
C5 -0.274 -3.038 -0.697
C6 0.477 2.924 0.890
O7 -1.503 -1.213 -1.646
N8 0.038 -0.710 -0.086
H9 -0.552 3.176 1.149
H10 -1.285 0.906 0.077
H11 -0.056 1.094 -1.147
H12 0.057 -3.422 -1.659
H13 1.156 3.347 1.622
C14 0.641 1.432 0.843
O15 1.425 0.837 1.548
C16 -0.235 0.695 -0.145
H17 0.675 3.350 -0.093

Bonds of each atom but hydrogen, with their lengths:
C4: C5 1.508, O7 1.221, N8 1.355
C5: H2 1.086, H3 1.087, C4 1.508, H12 1.087
C6: H9 1.091, H13 1.084, C14 1.502, H17 1.089
O7: C4 1.221
N8: H1 1.006, C4 1.355, C16 1.432
C14: C6 1.502, O15 1.211, C16 1.512
O15: C14 1.211
C16: N8 1.432, H10 1.094, H11 1.093, C14 1.512

Double bonds: C4=O7, C14=O15

SMILES: CC(=O)CNC(C)=O

Atoms in the order of the SMILES: C6, C14, O15, C16, N8, C4, C5, O7


Positions:
H1 -1.555 0.791 2.373
H2 2.693 -2.209 -0.600
H3 1.085 1.643 -1.393
C4 0.035 -0.116 -0.597
C5 1.245 0.830 -0.688
H6 0.297 -1.887 0.713
C7 -1.117 0.353 0.309
H8 0.361 -2.241 -1.000
C9 -2.269 -0.648 0.200
C10 -0.700 0.473 1.775
H11 1.470 1.268 0.285
C12 2.391 -0.088 -1.100
H13 -0.833 2.476 -0.076
H14 -1.901 1.670 -1.230
H15 0.093 1.207 1.913
Cl16 2.770 -1.041 1.417
H17 -1.978 -1.634 0.563
H18 -3.122 -0.314 0.792
H19 3.382 0.336 -0.962
H20 -2.474 2.039 0.399
H21 2.279 -0.372 -2.151
H22 -2.596 -0.751 -0.836
C23 0.636 -1.504 -0.245
H24 -0.388 -0.190 -1.605
H25 -0.349 -0.477 2.179
C26 -1.607 1.716 -0.179
C27 2.156 -1.331 -0.256

Bonds of each atom but hydrogen, with their lengths:
C4: C5 1.539, C7 1.539, C23 1.553, H24 1.096
C5: H3 1.088, C4 1.539, H11 1.091, C12 1.525
C7: C4 1.539, C9 1.530, C10 1.529, C26 1.528
C9: C7 1.530, H17 1.090, H18 1.091, H22 1.091
C10: H1 1.091, C7 1.529, H15 1.089, H25 1.090
C12: C5 1.525, H19 1.087, H21 1.094, C27 1.521
Cl16: C27 1.806
C23: C4 1.553, H6 1.086, H8 1.090, C27 1.530
C26: C7 1.528, H13 1.090, H14 1.092, H20 1.091
C27: H2 1.085, C12 1.521, Cl16 1.806, C23 1.530

C27 [C@@H]: H2, Cl16, C23 clockwise seen from C12

SMILES: CC(C)(C)[C@H]1CC[C@@H](Cl)C1

Atoms in the order of the SMILES: C10, C7, C9, C26, C4, C5, C12, C27, Cl16, C23